**Geometry and vibrations of CC(C)COC(=S)CO, C6H12O2S (calculated, isolated molecules, Å, at the energy minimum)**

21
CC(C)COC(=S)CO C6H12O2S
H 1.25 0.35 -1.74
H -0.12 -3.30 0.13
H 0.79 -0.46 1.17
H 1.56 -2.79 0.33
H -0.85 -1.11 1.04
H -0.56 3.20 -0.26
H 2.39 -0.66 -0.83
H 1.77 -1.22 -2.38
C -1.37 2.83 0.37
C -0.89 1.55 1.02
C 1.51 -0.68 -1.47
O -1.77 3.81 1.28
H 1.01 -3.37 -1.23
C -0.05 -0.60 0.49
C 0.35 -1.36 -0.75
H -0.52 -1.39 -1.42
H -2.20 2.56 -0.28
O -0.53 0.69 0.08
C 0.72 -2.79 -0.36
H -1.65 3.44 2.17
S -0.84 1.31 2.63

Vibrational wavenumbers, cm⁻¹: 46, 54, 74, 109, 180, 222, 239, 245, 264, 323, 326, 406, 424, 505, 514, 622, 737, 856, 921, 936, 966, 990, 1004, 1018, 1143, 1166, 1192, 1212, 1247, 1265, 1279, 1295, 1332, 1342, 1382, 1410, 1417, 1430, 1464, 1495, 1499, 1500, 1508, 1513, 1521, 3021, 3032, 3033, 3039, 3047, 3055, 3100, 3105, 3111, 3121, 3128, 3675
Zero-point energy: 111.6 kcal/mol
Entropy at 298.15 K (vibrations below 60 cm^-1 counted as 60): 437.1 J/(mol K)
Rotational constants (GHz): 2.811, 0.633, 0.545